**Computed effects of one substituent (gas phase, 298.15 K, machine-learned potential, ±0.02 eV)**

**Bond dissociation enthalpy**

substituent: molecule; product; bond dissociation enthalpy (eV)
4-nitrophenyl: CC(=O)OC(=C=O)Cc1ccc([N+](=O)[O-])cc1; CC(=O)O[C]=C=O + [CH2]c1ccc([N+](=O)[O-])cc1; 3.354
carbamoyl: CC(=O)OC(=C=O)CC(N)=O; CC(=O)O[C]=C=O + [CH2]C(N)=O; 3.723
hydroxy: CC(=O)OC(=C=O)CO; CC(=O)O[C]=C=O + [CH2]O; 3.736
H: CC(=O)OC(C)=C=O; CC(=O)O[C]=C=O + [CH3]; 3.802
fluoromethyl: CC(=O)OC(=C=O)CCF; CC(=O)O[C]=C=O + [CH2]CF; 3.808

acetoxy: CC(=O)OCN(C)C(=O)CC(N)=O; CC(=O)OCN(C)[C]=O + [CH2]C(N)=O; 3.644
chloro: CN(CCl)C(=O)CC(N)=O; CN([C]=O)CCl + [CH2]C(N)=O; 3.685
carbamoyl: CN(CC(N)=O)C(=O)CC(N)=O; CN([C]=O)CC(N)=O + [CH2]C(N)=O; 3.704
nitro: CN(C[N+](=O)[O-])C(=O)CC(N)=O; CN([C]=O)C[N+](=O)[O-] + [CH2]C(N)=O; 3.708
aminomethyl: CN(CCN)C(=O)CC(N)=O; CN([C]=O)CCN + [CH2]C(N)=O; 3.714

**Proton affinity**

substituent: molecule; product; proton affinity (eV)
ethynyl: C#CCNC(=O)CC(=O)OO; C#CCNC(=[OH+])CC(=O)OO; 9.058
H: CNC(=O)CC(=O)OO; CNC(=[OH+])CC(=O)OO; 9.129
ethyl: CCCNC(=O)CC(=O)OO; CCCNC(=[OH+])CC(=O)OO; 9.206
amino: NCNC(=O)CC(=O)OO; NCNC(=[OH+])CC(=O)OO; 9.381
hydroxymethyl: O=C(CC(=O)OO)NCCO; O=C(CC(=[OH+])NCCO)OO; 9.420